A distorted molecule, computed positions (Å), displacements from the relaxed shape (Å), forces (eV/Å, ±0.009) and work on the way back, half of force times distance (eV). Atoms in the order of the SMILES, hydrogens last

## C[Si](C)(C)[C@H](Br)CC[N+](=O)[O-]

atom x y z dx dy dz Fx Fy Fz work
C1 -1.045 0.133 -2.370 0.000 0.000 0.000 -0.042 -0.021 -0.002 0.000
Si2 -0.597 0.968 -0.766 0.000 0.000 0.000 0.106 0.038 0.020 0.000
C3 -2.068 1.016 0.385 0.000 0.000 0.000 0.016 -0.015 0.001 0.000
C4 0.061 2.685 -1.049 0.000 0.000 0.000 -0.021 0.033 0.020 0.000
C5 0.740 -0.056 0.106 0.000 0.000 0.000 -0.858 -0.230 0.450 0.000
Br6 2.349 -0.082 -1.032 0.000 0.000 0.000 -0.262 -0.260 0.182 0.000
C7 0.216 -1.477 0.510 -0.114 0.004 0.065 8.145 -0.718 -5.139 0.633
C8 1.349 -2.256 1.251 0.000 0.000 0.000 -1.374 0.355 0.306 0.000
N9 1.583 -1.635 2.598 0.000 0.000 0.000 0.079 -0.136 0.025 0.000
O10 2.688 -1.785 3.090 0.000 0.000 0.000 0.057 0.019 0.027 0.000
O11 0.652 -1.046 3.127 0.000 0.000 0.000 -0.012 0.022 0.011 0.000
H12 -1.788 0.720 -2.913 0.000 0.000 0.000 0.007 0.003 0.005 0.000
H13 -1.472 -0.857 -2.200 0.000 0.000 0.000 0.016 0.018 -0.001 0.000
H14 -0.171 0.020 -3.011 0.000 0.000 0.000 0.008 0.003 -0.014 0.000
H15 -2.513 0.029 0.517 0.000 0.000 0.000 -0.009 0.011 -0.004 0.000
H16 -1.789 1.392 1.370 0.000 0.000 0.000 0.004 0.002 -0.001 0.000
H17 -2.839 1.674 -0.017 0.000 0.000 0.000 -0.016 0.001 -0.001 0.000
H18 0.928 2.674 -1.708 0.000 0.000 0.000 0.006 0.000 -0.014 0.000
H19 0.361 3.148 -0.106 0.000 0.000 0.000 -0.009 -0.013 -0.018 0.000
H20 -0.703 3.318 -1.501 0.000 0.000 0.000 -0.005 0.021 -0.013 0.000
H21 1.065 0.467 1.006 0.000 0.000 0.000 0.044 0.060 -0.014 0.000
H22 0.146 -2.042 -0.473 0.000 0.000 0.000 -0.491 0.511 1.141 0.000
H23 -0.605 -1.443 1.005 0.000 0.000 0.000 -5.277 0.195 3.199 0.000
H24 2.325 -2.295 0.778 0.000 0.000 0.000 -0.206 0.187 -0.252 0.000
H25 1.009 -3.266 1.466 0.000 0.000 0.000 0.096 -0.083 0.086 0.000

Sum of the work: 0.633 eV. Energy above the relaxed shape: 0.579 eV